Computed conformers (isolated molecules, atoms numbered as in the SMILES, hydrogens last, ±0.1 kcal/mol)

CC[C@H]1CCc2sccc21

| conformer | shape | relative energy (kcal/mol) |
| --- | --- | --- |
| 1 | C1-C2-C3-C4 63° | 0.00 |
| 2 | C1-C2-C3-C4 -179° | 0.19 |
| 3 | C1-C2-C3-C4 -57° | 0.27 |

CC[C@H]1CN(B(O)O)c2cnsc2[C@@H]1C

| conformer | shape | relative energy (kcal/mol) |
| --- | --- | --- |
| 1 | C1-C2-C3-C4 59°; C4-N5-B6-O7 -14°; N5-B6-O7-H24 178°; N5-B6-O8-H25 -9° | 0.00 |
| 2 | C1-C2-C3-C4 164°; C4-N5-B6-O7 -2°; N5-B6-O7-H24 -178°; N5-B6-O8-H25 -178° | 2.33 |
| 3 | C1-C2-C3-C4 72°; C4-N5-B6-O7 1°; N5-B6-O7-H24 178°; N5-B6-O8-H25 177° | 2.47 |

CC[C@H]1CN(C(C)=O)CO[C@H]1C(=O)O

| conformer | shape | relative energy (kcal/mol) |
| --- | --- | --- |
| 1 | C1-C2-C3-C4 62°; C4-N5-C6-C7 170°; O10-C11-C12-O13 6°; C11-C12-O14-H29 -180° | 0.00 |
| 2 | C1-C2-C3-C4 171°; C4-N5-C6-C7 -168°; O10-C11-C12-O13 49°; C11-C12-O14-H29 -179° | 0.32 |
| 3 | C1-C2-C3-C4 68°; C4-N5-C6-C7 -169°; O10-C11-C12-O13 48°; C11-C12-O14-H29 -178° | 0.39 |
| 4 | C1-C2-C3-C4 171°; C4-N5-C6-C7 -14°; O10-C11-C12-O13 -178°; C11-C12-O14-H29 -1°; hydrogen bond O14-H···O10 1.91 Å | 0.68 |
| 5 | C1-C2-C3-C4 -60°; C4-N5-C6-C7 176°; O10-C11-C12-O13 -178°; C11-C12-O14-H29 -1°; hydrogen bond O14-H···O10 1.92 Å | 1.60 |

CC[C@H]1CN(C(C)=O)CO[C@@H]1C(=O)O

| conformer | shape | relative energy (kcal/mol) |
| --- | --- | --- |
| 1 | C1-C2-C3-C4 65°; C4-N5-C6-C7 -170°; O10-C11-C12-O13 163°; C11-C12-O14-H29 6°; hydrogen bond O14-H···O10 1.91 Å | 0.00 |
| 2 | C1-C2-C3-C4 63°; C4-N5-C6-C7 170°; O10-C11-C12-O13 -154°; C11-C12-O14-H29 -4°; hydrogen bond O14-H···O10 2.04 Å | 0.50 |
| 3 | C1-C2-C3-C4 66°; C4-N5-C6-C7 -168°; O10-C11-C12-O13 134°; C11-C12-O14-H29 -179° | 0.71 |
| 4 | C1-C2-C3-C4 -69°; C4-N5-C6-C7 18°; O10-C11-C12-O13 169°; C11-C12-O14-H29 4°; hydrogen bond O14-H···O10 1.90 Å | 0.76 |
| 5 | C1-C2-C3-C4 67°; C4-N5-C6-C7 -168°; O10-C11-C12-O13 -99°; C11-C12-O14-H29 -177° | 1.06 |

CC[C@H]1CN1/C=N/c1ccc(/C=N/O)c(C#N)n1

| conformer | shape | relative energy (kcal/mol) |
| --- | --- | --- |
| 1 | C1-C2-C3-C4 -147°; C4-N5-C6-N7 38°; C6-N7-C8-C9 159°; C10-C11-C12-N13 -1°; C12-N13-O14-H31 -180° | 0.00 |
| 2 | C1-C2-C3-C4 -148°; C4-N5-C6-N7 -116°; C6-N7-C8-C9 178°; C10-C11-C12-N13 0°; C12-N13-O14-H31 180° | 0.17 |
| 3 | C1-C2-C3-C4 88°; C4-N5-C6-N7 37°; C6-N7-C8-C9 158°; C10-C11-C12-N13 -1°; C12-N13-O14-H31 -180° | 0.38 |
| 4 | C1-C2-C3-C4 -154°; C4-N5-C6-N7 -38°; C6-N7-C8-C9 -166°; C10-C11-C12-N13 1°; C12-N13-O14-H31 180° | 1.02 |

CC[C@H]1CN1/C=N/c1ccc(/C=N\O)c(C#N)n1

| conformer | shape | relative energy (kcal/mol) |
| --- | --- | --- |
| 1 | C1-C2-C3-C4 -148°; C4-N5-C6-N7 39°; C6-N7-C8-C9 162°; C10-C11-C12-N13 -8°; C12-N13-O14-H31 -179° | 0.00 |
| 2 | C1-C2-C3-C4 -147°; C4-N5-C6-N7 37°; C6-N7-C8-C9 158°; C10-C11-C12-N13 -10°; C12-N13-O14-H31 -178° | 0.01 |
| 3 | C1-C2-C3-C4 88°; C4-N5-C6-N7 38°; C6-N7-C8-C9 159°; C10-C11-C12-N13 -11°; C12-N13-O14-H31 -178° | 0.38 |
| 4 | C1-C2-C3-C4 88°; C4-N5-C6-N7 40°; C6-N7-C8-C9 -179°; C10-C11-C12-N13 5°; C12-N13-O14-H31 179° | 0.44 |